# Bond dissociation enthalpy by substituent (calculated, isolated molecules, 298.15 K, machine-learned potential, ±1.8 kJ/mol)

| substituent | molecule | product | bond dissociation enthalpy (kJ/mol) |
| --- | --- | --- | --- |
| cyano | COCOC(=O)NCC#N | COCOC(=O)N[CH]C#N + [H] | 359.1 |
| methylthio | COCOC(=O)NCSC | COCOC(=O)N[CH]SC + [H] | 389.2 |
| dimethylamino | COCOC(=O)NCN(C)C | COCOC(=O)N[CH]N(C)C + [H] | 393.5 |
| hydroxymethyl | COCOC(=O)NCCO | COCOC(=O)N[CH]CO + [H] | 394.6 |
| methyl | CCNC(=O)OCOC | C[CH]NC(=O)OCOC + [H] | 396.5 |
| methylsulfonyl | COCOC(=O)NCS(C)(=O)=O | COCOC(=O)N[CH]S(C)(=O)=O + [H] | 401.2 |
| methoxy | COCNC(=O)OCOC | CO[CH]NC(=O)OCOC + [H] | 405.4 |
| acetoxy | COCOC(=O)NCOC(C)=O | COCOC(=O)N[CH]OC(C)=O + [H] | 424.2 |

| substituent | molecule | product | bond dissociation enthalpy (kJ/mol) |
| --- | --- | --- | --- |
| methyl | COC(C)(O)CF | [CH2]OC(C)(O)CF + [H] | 403.0 |
| H | COC(O)CF | [CH2]OC(O)CF + [H] | 406.9 |
| formyl | COC(O)(C=O)CF | [CH2]OC(O)(C=O)CF + [H] | 408.4 |
| methylsulfonyl | COC(O)(CF)S(C)(=O)=O | [CH2]OC(O)(CF)S(C)(=O)=O + [H] | 411.6 |
| trifluoromethoxy | COC(O)(CF)OC(F)(F)F | [CH2]OC(O)(CF)OC(F)(F)F + [H] | 417.8 |
| chloro | COC(O)(Cl)CF | [CH2]OC(O)(Cl)CF + [H] | 418.4 |

| substituent | molecule | product | bond dissociation enthalpy (kJ/mol) |
| --- | --- | --- | --- |
| 4-methoxyphenyl | COc1ccc(-c2cc[nH]n2)cc1 | COc1ccc(-c2[c]c[nH]n2)cc1 + [H] | 502.3 |
| 4-methylphenyl | Cc1ccc(-c2cc[nH]n2)cc1 | Cc1ccc(-c2[c]c[nH]n2)cc1 + [H] | 502.5 |
| fluoromethyl | FCc1cc[nH]n1 | FCc1[c]c[nH]n1 + [H] | 503.8 |
| 2-oxopropyl | CC(=O)Cc1cc[nH]n1 | CC(=O)Cc1[c]c[nH]n1 + [H] | 507.1 |
| methylthio | CSc1cc[nH]n1 | CSc1[c]c[nH]n1 + [H] | 507.6 |
| bromo | Brc1cc[nH]n1 | Brc1[c]c[nH]n1 + [H] | 510.7 |
| carbamoyl | NC(=O)c1cc[nH]n1 | NC(=O)c1[c]c[nH]n1 + [H] | 512.5 |
| methylsulfinyl | CS(=O)c1cc[nH]n1 | CS(=O)c1[c]c[nH]n1 + [H] | 515.3 |